Arch cut from calcium oxide, Ca18O18, computed:

Root-mean-square spreads of the atoms along three axes (Å): as cut 5.2 × 3.0 × 1.1, relaxed 3.7 × 2.1 × 1.3

Energy released: 26.5 eV, ±2%

As cut (Å):
O -7.06 0.03 0.00
Ca -7.04 -0.02 2.37
O -7.06 0.02 4.70
Ca -7.03 -0.01 7.04
O -7.05 -0.01 9.40
O -7.03 2.33 2.34
Ca -7.06 2.37 4.74
O -7.03 2.35 7.05
Ca -4.66 -0.01 0.01
O -4.69 0.00 2.36
Ca -4.69 0.02 4.69
O -4.71 0.01 7.03
Ca -4.69 0.01 9.38
Ca -4.71 2.34 7.04
Ca -2.35 0.03 7.06
O -2.37 0.01 9.43
O -2.34 2.35 7.07
O -0.01 -0.02 7.05
Ca 0.02 -0.01 9.41
Ca 0.02 2.33 7.07
Ca 2.33 0.03 7.07
O 2.37 0.00 9.41
O 2.29 2.34 7.06
Ca 4.71 0.01 -0.00
O 4.69 0.01 2.34
Ca 4.70 -0.02 4.69
O 4.70 0.05 7.06
Ca 4.64 0.01 9.39
O 4.74 2.34 -0.00
Ca 4.71 2.33 2.36
O 4.74 2.36 4.71
Ca 4.69 2.39 7.06
O 7.04 -0.01 0.02
Ca 7.05 0.01 2.37
O 7.03 0.01 4.66
Ca 7.02 -0.02 7.08

Relaxed (Å):
O 0.58 -1.23 4.53
Ca -1.50 -0.88 5.18
O -3.55 -0.55 6.17
Ca -5.64 -0.24 7.05
O -4.70 1.17 8.69
O -1.71 1.00 4.01
Ca -3.83 1.29 4.77
O -5.77 1.60 5.81
Ca 0.85 -2.88 5.80
O -1.09 -2.65 6.74
Ca -3.22 -2.36 7.55
O -5.17 -1.89 8.47
Ca -4.36 -0.62 9.94
Ca -4.97 2.86 7.29
Ca -2.58 0.89 7.82
O -2.31 -0.97 9.16
O -2.96 2.66 6.42
O -0.50 0.54 6.95
Ca -0.26 -1.26 8.29
Ca -0.89 2.34 5.53
Ca 1.54 0.30 5.92
O 1.88 -1.73 7.43
O 1.22 2.27 4.72
Ca 3.82 1.64 4.33
O 3.35 2.64 0.01
Ca 1.22 3.17 0.19
O 3.76 0.53 6.33
Ca 3.87 -1.05 7.54
O 4.01 3.68 3.54
Ca 3.92 4.13 1.43
O 1.79 4.63 1.69
Ca 1.93 4.15 3.77
O 2.92 0.37 2.88
Ca 2.90 0.65 0.77
O 0.80 1.18 0.84
Ca 0.59 0.61 2.96

* * *

Bridge cut from magnesium oxide, Mg29O29:

Root-mean-square spreads of the atoms along three axes (Å): as cut 5.6 × 2.7 × 1.1, relaxed 4.1 × 2.3 × 1.7

Energy released: 46.1 eV, ±2%

* * *

Cactus cut from potassium bromide, K15Br15, heated, 1.5 ps at each temperature:

| temperature (K) | bonds left from before heating | pieces | outcome |
| --- | --- | --- | --- |
| 300 | 100% | 1 | bends but holds |
| 700 | 96% | 1 | bends but holds |
| 1100 | 86% | 1 | bends but holds |
| 1600 | 70% | 1 | rearranges |
| 2200 | 46% | 2 | loses its order and sheds a piece |

Pieces at the end of 2200 K: K14Br14 and KBr

Relaxed (Å):
K -4.53 -1.60 6.18
Br -4.79 -1.58 9.37
K -4.44 -1.47 12.59
Br -4.44 -1.41 15.73
Br -2.09 -0.89 3.02
K -2.60 2.15 3.46
Br -3.69 1.43 6.26
K -3.23 1.22 9.37
Br -2.85 1.31 12.46
K -2.77 1.21 15.56
Br 1.58 -3.28 1.36
K -0.37 -3.50 3.73
Br -1.99 -3.38 6.38
K -1.98 -3.09 9.46
Br -1.73 -3.18 12.56
K -1.67 -2.81 15.66
Br 4.14 0.48 2.13
K 1.02 -0.18 2.04
Br 0.40 2.25 4.13
K -0.80 -0.20 5.96
Br -0.44 -0.30 9.13
K 0.03 -0.41 12.43
Br -0.04 -0.19 15.64
K 4.08 -2.46 2.92
Br 2.02 -1.61 5.26
K 2.55 -1.11 8.44
Br 3.08 -0.87 11.53
K 3.36 1.51 4.95
Br 4.60 1.24 7.82
K 4.90 1.40 10.83

* * *

Cross cut from lithium fluoride, Li24F24:

Root-mean-square spreads of the atoms along three axes (Å): as cut 2.6 × 2.5 × 2.4, relaxed 2.7 × 2.4 × 1.5

Energy released: 25.3 eV, ±2%

As cut (Å):
F -5.86 -0.04 0.00
F -3.92 -1.93 -0.01
F -3.89 -0.01 -1.95
Li -3.87 0.01 0.00
Li -1.95 -1.98 0.03
Li -1.98 0.01 -1.95
F -1.97 0.01 0.00
Li -0.05 -5.85 -1.95
F 0.02 -5.88 0.04
F 0.00 -3.93 -1.99
Li -0.03 -3.92 -0.01
Li 0.01 -1.97 -5.90
F 0.02 -1.95 -3.88
Li 0.00 -1.97 -1.97
F -0.03 -1.98 0.02
Li -0.01 -1.91 1.94
F 0.03 -1.98 3.87
F -0.00 0.01 -5.89
Li -0.01 0.03 -3.93
F -0.03 -0.00 -1.95
Li -0.00 -0.00 -0.02
F 0.00 0.01 1.96
Li 0.02 -0.02 3.95
F 0.01 0.03 5.91
Li -0.02 1.98 -1.97
F 0.02 1.96 -0.01
F -0.03 3.93 -1.92
Li 0.01 3.90 0.01
F -0.02 5.87 0.02
Li 1.93 -5.88 0.02
F 1.96 -3.92 0.02
Li 1.95 -1.94 0.01
Li 1.95 -0.02 -5.85
F 1.94 -0.00 -3.92
Li 1.94 0.01 -1.96
F 2.00 -0.01 -0.01
Li 1.94 -0.00 1.95
F 1.94 -0.01 3.90
Li 1.97 0.01 5.88
Li 1.96 1.98 0.02
F 1.93 3.94 0.02
Li 1.96 5.89 0.00
F 3.90 -2.00 -0.01
F 3.90 0.01 -1.95
Li 3.92 0.01 -0.06
Li 5.89 -1.97 -0.01
Li 5.92 0.03 -1.93
F 5.89 -0.04 0.01

Relaxed (Å):
F (-1.55, -0.67, 0.03); F (-1.56, -2.88, -1.65); F (-2.10, -0.36, -2.69); Li (-2.53, -1.37, -1.34); Li (-0.22, -1.63, -0.94); Li (-0.87, 0.73, -1.86); F (0.75, -0.28, -1.58); Li (-0.93, -4.09, -0.42); F (-0.83, -5.30, 0.88); F (0.43, -4.74, -1.50); Li (0.82, -5.50, 0.12); Li (-1.45, -1.23, -4.10); F (-0.07, -2.46, -4.01); Li (-0.25, -3.69, -2.77); F (0.09, -2.72, 0.45); Li (-1.00, -1.71, 1.57); F (-0.65, -2.85, 3.02); F (-0.76, -0.32, -5.46); Li (0.79, -1.19, -4.95); F (-0.23, 1.86, -3.25); Li (-0.47, 0.81, 0.77); F (-0.30, -0.26, 2.38); Li (0.16, -1.43, 3.72); F (1.90, -1.04, 3.75); Li (-0.88, 3.18, -2.24); F (-0.83, 2.13, -0.57); F (-1.21, 4.68, -1.52); Li (-0.79, 3.98, -0.01); F (0.77, 4.15, 0.81); Li (-0.01, -4.26, 2.09); F (1.71, -4.60, 1.41); Li (1.85, -2.94, 0.83); Li (0.06, 1.12, -4.86); F (1.64, 0.31, -4.47); Li (1.48, 1.00, -2.81); F (1.37, 1.14, 0.90); Li (1.57, -0.19, 2.11); F (4.83, -1.11, 2.63); Li (3.59, -1.41, 3.70); Li (1.61, 2.68, -0.00); F (3.39, 3.50, 0.38); Li (2.38, 4.67, 1.07); F (2.52, -1.30, 0.89); F (2.33, 1.93, -1.55); Li (2.29, 0.19, -0.44); Li (4.31, -0.72, 1.02); Li (3.91, 2.16, -0.67); F (4.17, 0.47, -0.26)

* * *

Giraffe cut from lithium fluoride, Li30F30:

Root-mean-square spreads of the atoms along three axes (Å): as cut 5.3 × 3.4 × 1.3, relaxed 3.7 × 2.7 × 1.3

Energy released: 33.3 eV, ±2%

* * *

Pyramid cut from silicon carbide, C20H42Si18, heated, 1.5 ps at each temperature:

temperature (K),bonds left from before heating,pieces,outcome
300,100%,1,holds its shape
700,100%,1,holds its shape
1100,100%,1,holds its shape
1600,100%,1,holds its shape
2200,100%,1,holds its shape